**Electron affinities of radicals, computed (isolated molecules, 298.15 K, from a machine-learned potential, ±0.6 kcal/mol)**

radical                          anion                             electron affinity (kcal/mol)
[NH]Cc1ccc(C2CC2)nc1             [NH-]Cc1ccc(C2CC2)nc1             26.7
C#CC1CCC[C](C#N)C1               C#CC1CCC[C-](C#N)C1               34.1
CSC1[CH]C(=O)N(C2CC2)C1          CSC1[CH-]C(=O)N(C2CC2)C1          45.0
COC(=O)[C]1CC(=O)N(c2ccccc2)C1   COC(=O)[C-]1CC(=O)N(c2ccccc2)C1   47.5
COC(=O)C1[CH]C(=O)N(c2ccccc2)C1  COC(=O)C1[CH-]C(=O)N(c2ccccc2)C1  48.1
O=C([CH]Cc1ccccc1)Nc1cccc(Br)c1  O=C([CH-]Cc1ccccc1)Nc1cccc(Br)c1  50.2
O=C(CCc1ccccc1)[N]c1cccc(Br)c1   O=C(CCc1ccccc1)[N-]c1cccc(Br)c1   69.2
[C]#CC1CCCC(C#N)C1               [C-]#CC1CCCC(C#N)C1               77.6